## Calculated geometry (gas phase, Å, at the energy minimum)

22
C11H10O
C 0.247 -0.331 0.369
H -1.157 -0.176 -3.218
C 3.141 -2.074 -1.090
O 2.175 -3.120 -1.194
H 1.996 -2.328 0.760
C -1.804 2.097 1.962
H 0.627 -0.380 1.381
H -2.103 1.286 -1.460
H -1.628 3.129 3.789
C 1.915 -2.050 -0.285
H 0.689 -1.741 -2.673
C 0.789 -1.143 -0.620
H 4.080 -2.360 -0.633
C -0.758 -0.213 -2.214
C -2.361 2.952 3.005
C -0.794 0.555 0.074
H -3.237 2.489 3.456
H 3.200 -1.421 -1.952
H -2.659 3.915 2.593
C -1.343 1.390 1.098
C 0.281 -1.086 -1.917
C -1.294 0.608 -1.231
SMILES: CC#Cc1cccc([C@@H]2CO2)c1